Computed conformers (gas phase, atoms numbered as in the SMILES, hydrogens last, ±0.004 eV):

**FC(F)(F)/C=C\[C@@H]1C[C@H]1C(F)(F)F**

conformer,shape,energy above the lowest (eV)
1,F1-C2-C5-C6 150°; C5-C6-C7-C8 -142°; C8-C9-C10-F11 -86°,0.000
2,F1-C2-C5-C6 -136°; C5-C6-C7-C8 -76°; C8-C9-C10-F11 155°,0.091
3,F1-C2-C5-C6 54°; C5-C6-C7-C8 10°; C8-C9-C10-F11 154°,0.129

**FC(F)(F)/C=C/[C@@H]1C[C@@H]1[C@H]1CO1**

conformer,shape,energy above the lowest (eV)
1,F1-C2-C5-C6 0°; C5-C6-C7-C8 -150°; C8-C9-C10-C11 -111°,0.000
2,F1-C2-C5-C6 120°; C5-C6-C7-C8 -147°; C8-C9-C10-C11 6°,0.029
3,F1-C2-C5-C6 123°; C5-C6-C7-C8 -20°; C8-C9-C10-C11 127°,0.043
4,F1-C2-C5-C6 0°; C5-C6-C7-C8 112°; C8-C9-C10-C11 130°,0.057
5,F1-C2-C5-C6 1°; C5-C6-C7-C8 -21°; C8-C9-C10-C11 -2°,0.079

**FC(F)(F)/C=C/[C@@H]1C[C@H]1[C@H]1CO1**

conformer,shape,energy above the lowest (eV)
1,F1-C2-C5-C6 122°; C5-C6-C7-C8 -11°; C8-C9-C10-C11 -46°,0.000
2,F1-C2-C5-C6 119°; C5-C6-C7-C8 84°; C8-C9-C10-C11 -45°,0.015
3,F1-C2-C5-C6 2°; C5-C6-C7-C8 -15°; C8-C9-C10-C11 -170°,0.054
4,F1-C2-C5-C6 -122°; C5-C6-C7-C8 83°; C8-C9-C10-C11 -166°,0.064
5,F1-C2-C5-C6 0°; C5-C6-C7-C8 94°; C8-C9-C10-C11 66°,0.095

**FC(F)(F)/C=C/[C@@H]1C[C@@H]1Oc1ccccc1**

conformer,shape,energy above the lowest (eV)
1,F1-C2-C5-C6 -1°; C5-C6-C7-C8 -142°; C8-C9-O10-C11 -154°; C9-O10-C11-C12 5°,0.000
2,F1-C2-C5-C6 -121°; C5-C6-C7-C8 -144°; C8-C9-O10-C11 81°; C9-O10-C11-C12 -179°,0.036
3,F1-C2-C5-C6 3°; C5-C6-C7-C8 20°; C8-C9-O10-C11 -151°; C9-O10-C11-C12 1°,0.050
4,F1-C2-C5-C6 119°; C5-C6-C7-C8 -25°; C8-C9-O10-C11 81°; C9-O10-C11-C12 -180°,0.110

**FC(F)(F)/C=C/[C@@H]1C[C@H]1Oc1ccccc1**

conformer,shape,energy above the lowest (eV)
1,F1-C2-C5-C6 121°; C5-C6-C7-C8 -151°; C8-C9-O10-C11 150°; C9-O10-C11-C12 177°,0.000
2,F1-C2-C5-C6 122°; C5-C6-C7-C8 14°; C8-C9-O10-C11 151°; C9-O10-C11-C12 1°,0.038
3,F1-C2-C5-C6 122°; C5-C6-C7-C8 4°; C8-C9-O10-C11 153°; C9-O10-C11-C12 -2°,0.038
4,F1-C2-C5-C6 121°; C5-C6-C7-C8 -146°; C8-C9-O10-C11 -83°; C9-O10-C11-C12 -1°,0.041
5,F1-C2-C5-C6 2°; C5-C6-C7-C8 -13°; C8-C9-O10-C11 -83°; C9-O10-C11-C12 2°,0.072

**FC(F)(F)/C=C\[C@@H]1C[C@H]1Oc1ccccc1**

conformer,shape,energy above the lowest (eV)
1,F1-C2-C5-C6 60°; C5-C6-C7-C8 -151°; C8-C9-O10-C11 151°; C9-O10-C11-C12 -6°,0.000
2,F1-C2-C5-C6 19°; C5-C6-C7-C8 -154°; C8-C9-O10-C11 149°; C9-O10-C11-C12 175°,0.020
3,F1-C2-C5-C6 -153°; C5-C6-C7-C8 -50°; C8-C9-O10-C11 -82°; C9-O10-C11-C12 -179°,0.133
4,F1-C2-C5-C6 172°; C5-C6-C7-C8 15°; C8-C9-O10-C11 153°; C9-O10-C11-C12 178°,0.136